Proton affinities, calculated (gas phase, 298.15 K, ±0.5 kcal/mol)

Oc1ccc(-c2ccccc2)s1:

| ion formed | atom | proton affinity (kcal/mol) |
| --- | --- | --- |
| [OH2+]c1ccc(-c2ccccc2)s1 | O | 175.0 |

Oc1ccc(Br)s1:

| ion formed | atom | proton affinity (kcal/mol) |
| --- | --- | --- |
| [OH2+]c1ccc(Br)s1 | O | 169.1 |

Oc1ccc(C2CC2)s1:

| ion formed | atom | proton affinity (kcal/mol) |
| --- | --- | --- |
| [OH2+]c1ccc(C2CC2)s1 | O | 175.8 |

Oc1ccc(Cc2ccccc2)s1:

| ion formed | atom | proton affinity (kcal/mol) |
| --- | --- | --- |
| [OH2+]c1ccc(Cc2ccccc2)s1 | O | 177.1 |

Oc1ccc(Cl)s1:

| ion formed | atom | proton affinity (kcal/mol) |
| --- | --- | --- |
| [OH2+]c1ccc(Cl)s1 | O | 168.6 |

c1ccc(Oc2ccc(-c3ccncc3)s2)cc1:

| ion formed | atom | proton affinity (kcal/mol) |
| --- | --- | --- |
| c1ccc(Oc2ccc(-c3cc[nH+]cc3)s2)cc1 | N | 234.5 |
| c1ccc([OH+]c2ccc(-c3ccncc3)s2)cc1 | O | 180.2 |